Calculated conformers of COC[C@H](O)[C@@H](O)CC(C)=O (gas phase, atoms numbered as in the SMILES, hydrogens last, ±0.4 kJ/mol)

| conformer | shape | ΔE (kJ/mol) |
| --- | --- | --- |
| 1 | C1-O2-C3-C4 -180°; O2-C3-C4-O5 -174°; C3-C4-O5-H18 -79°; C3-C4-C6-O7 69°; C4-C6-O7-H20 178°; hydrogen bond O5-H···O7 2.15 Å; hydrogen bond O7-H···O11 1.99 Å | 0.00 |
| 2 | C1-O2-C3-C4 175°; O2-C3-C4-O5 -164°; C3-C4-O5-H18 -163°; C3-C4-C6-O7 172°; C4-C6-O7-H20 79°; hydrogen bond O5-H···O7 2.16 Å; hydrogen bond O7-H···O11 1.97 Å | 1.26 |
| 3 | C1-O2-C3-C4 177°; O2-C3-C4-O5 50°; C3-C4-O5-H18 -34°; C3-C4-C6-O7 -69°; C4-C6-O7-H20 89°; hydrogen bond O5-H···O2 2.13 Å; hydrogen bond O7-H···O11 1.91 Å | 1.33 |
| 4 | C1-O2-C3-C4 176°; O2-C3-C4-O5 -165°; C3-C4-O5-H18 -163°; C3-C4-C6-O7 170°; C4-C6-O7-H20 -174°; hydrogen bond O5-H···O7 2.09 Å; hydrogen bond O7-H···O11 2.04 Å | 2.63 |
| 5 | C1-O2-C3-C4 -175°; O2-C3-C4-O5 60°; C3-C4-O5-H18 -44°; C3-C4-C6-O7 179°; C4-C6-O7-H20 -43°; hydrogen bond O5-H···O2 2.27 Å; hydrogen bond O7-H···O5 2.19 Å | 5.13 |